## Proton affinities (calculated, isolated molecules, 298.15 K, ±2 kJ/mol)

### CC(=O)OCC(=O)NCC(C)C

| ion formed | atom | proton affinity (kJ/mol) |
| --- | --- | --- |
| CC(=O)OCC(=[OH+])NCC(C)C | O | 917.5 |

### CC(CCN)C1CC1

| ion formed | atom | proton affinity (kJ/mol) |
| --- | --- | --- |
| CC(CC[NH3+])C1CC1 | N | 946.4 |

### CS(=O)(=O)OC1CCCC1C#N

| ion formed | atom | proton affinity (kJ/mol) |
| --- | --- | --- |
| CS(=O)(=[OH+])OC1CCCC1C#N | O | 830.2 |
| CS(=O)(=O)OC1CCCC1C#[NH+] | N | 824.3 |
| CS(=O)(=O)[OH+]C1CCCC1C#N | O | 740.1 |

### N#Cc1ccc(CC(=N)c2ccc(Cl)cc2)cc1

| ion formed | atom | proton affinity (kJ/mol) |
| --- | --- | --- |
| N#Cc1ccc(CC(=[NH2+])c2ccc(Cl)cc2)cc1 | N | 943.4 |
| N=C(Cc1ccc(C#[NH+])cc1)c1ccc(Cl)cc1 | N | 821.5 |